**Molecules in contact, calculated (gas phase, best geometry found, against the relaxed molecules far apart, ±0.004 eV)**

| pair | energy gained on contact (eV) | closest contact |
| --- | --- | --- |
| NCCC(=O)F with CBr (bromomethane) | 0.190 | O···H 2.37 Å |